Isomers of C10H18O3S2 (computed, gas phase, 298.15 K, machine-learned potential, ±0.011 eV):

isomer: enthalpy above the lowest of these (eV)
- CS/C=C/[C@H]1CS[C@H](C)[C@@](O)(CO)[C@H]1O: 0.000
- CS/C=C/[C@H]1CS[C@@H](C)[C@@](O)(CO)[C@@H]1O: 0.152
- CS/C=C/[C@H]1CS[C@@H](C)[C@](O)(CO)[C@H]1O: 0.194
- CS/C=C/[C@H]1CS[C@@H](C)[C@](O)(CO)[C@@H]1O: 0.203